## Enthalpies of isomers of C10H15ClO3, calculated (gas phase, 298.15 K, ±1 kJ/mol)

isomer	enthalpy above the lowest of these (kJ/mol)
CCOC(=O)[C@]1(Cl)CCC[C@@H]1C(C)=O	0
CCOC(=O)[C@]1(Cl)CCC[C@H]1C(C)=O	6